**Enthalpies of isomers of C6H10OS2 (calculated, isolated molecules, 298.15 K, from a machine-learned potential, ±0.19 kcal/mol)**

{"isomer": "C1CS[C@@H]2SCO[C@H]2C1", "relative_enthalpy_kcal_per_mol": 0.2}
{"isomer": "C1CS[C@@H]2SCO[C@@H]2C1", "relative_enthalpy_kcal_per_mol": 0.0}